**Isomers (calculated, gas phase, 298.15 K, machine-learned potential, ±0.01 eV)**

**C8H16O4**

isomer	enthalpy above the lowest of these (eV)
COC[C@@H](O)[C@H](O)CCC(C)=O	0.000
COC[C@@H](O)[C@@H](O)CCC(C)=O	0.051

**C12H12N2O2**

isomer	enthalpy above the lowest of these (eV)
Nc1ccc(/C(Cc2ccco2)=N/O)cc1	0.000
Nc1ccc(/C(Cc2ccco2)=N\O)cc1	0.093